Bond strengths, calculated (isolated molecules, 298.15 K, some bonds left out, from a machine-learned potential, ±0.5 kcal/mol):

CS(=O)C(=O)C=CCO:

bond	radicals formed	bond dissociation enthalpy (kcal/mol)
C-S	[CH3] (methyl radical) + O=[S]C(=O)C=CCO	53.6
C-S	C[S]=O + O=[C]C=CCO	45.9
C-C	[CH]=CC(=O)S(C)=O + [CH2]O	99.5
C-O	[CH2]C=CC(=O)S(C)=O + [OH] (hydroxyl radical)	76.4
C-H	[CH2]S(=O)C(=O)C=CCO + [H] (hydrogen atom)	101.6
C-H	CS(=O)C(=O)[C]=CCO + [H] (hydrogen atom)	103.9
C-H	CS(=O)C(=O)C=[C]CO + [H] (hydrogen atom)	107.2
C-H	CS(=O)C(=O)C=C[CH]O + [H] (hydrogen atom)	68.0
O-H	CS(=O)C(=O)C=CC[O] + [H] (hydrogen atom)	107.5

CS(=O)C(O)C=CC(=O)Br:

bond	radicals formed	bond dissociation enthalpy (kcal/mol)
C-S	[CH3] (methyl radical) + O=[S]C(O)C=CC(=O)Br	58.3
C-S	C[S]=O + O=C(Br)C=C[CH]O	28.7
C-O	CS(=O)[CH]C=CC(=O)Br + [OH] (hydroxyl radical)	82.4
C-C	CS(=O)[CH]O + [CH]=CC(=O)Br	98.0
C-Br	CS(=O)C(O)C=C[C]=O + [Br] (bromine atom)	69.1
C-H	[CH2]S(=O)C(O)C=CC(=O)Br + [H] (hydrogen atom)	102.4
C-H	CS(=O)[C](O)C=CC(=O)Br + [H] (hydrogen atom)	76.3
C-H	CS(=O)C(O)[C]=CC(=O)Br + [H] (hydrogen atom)	110.9
C-H	CS(=O)C(O)C=[C]C(=O)Br + [H] (hydrogen atom)	112.8

CS(=O)C(O)C=CC(=O)C(C)(C)C:

bond	radicals formed	bond dissociation enthalpy (kcal/mol)
C-S	[CH3] (methyl radical) + CC(C)(C)C(=O)C=CC(O)[S]=O	57.3
C-S	C[S]=O + CC(C)(C)C(=O)C=C[CH]O	36.1
C-O	CS(=O)[CH]C=CC(=O)C(C)(C)C + [OH] (hydroxyl radical)	83.5
C-C	CS(=O)[CH]O + [CH]=CC(=O)C(C)(C)C	99.7
C-C	[CH]=CC(O)S(C)=O + CC(C)(C)[C]=O	96.9
C-C	CS(=O)C(O)C=C[C]=O + C[C](C)C (tert-butyl radical)	81.8
C-C	C[C](C)C(=O)C=CC(O)S(C)=O + [CH3] (methyl radical)	78.5
C-H	[CH2]S(=O)C(O)C=CC(=O)C(C)(C)C + [H] (hydrogen atom)	103.1
C-H	CS(=O)[C](O)C=CC(=O)C(C)(C)C + [H] (hydrogen atom)	77.4
C-H	CS(=O)C(O)[C]=CC(=O)C(C)(C)C + [H] (hydrogen atom)	109.9
C-H	CS(=O)C(O)C=[C]C(=O)C(C)(C)C + [H] (hydrogen atom)	109.4
C-H	[CH2]C(C)(C)C(=O)C=CC(O)S(C)=O + [H] (hydrogen atom)	101.9

CS(=O)C(O)C=CC(=O)c1ccc([N+](=O)[O-])cc1:

bond	radicals formed	bond dissociation enthalpy (kcal/mol)
C-S	[CH3] (methyl radical) + O=[S]C(O)C=CC(=O)c1ccc([N+](=O)[O-])cc1	57.2
C-S	C[S]=O + O=C(C=C[CH]O)c1ccc([N+](=O)[O-])cc1	25.8
C-O	CS(=O)[CH]C=CC(=O)c1ccc([N+](=O)[O-])cc1 + [OH] (hydroxyl radical)	82.0
C-C	CS(=O)[CH]O + [CH]=CC(=O)c1ccc([N+](=O)[O-])cc1	98.4
C-C	[CH]=CC(O)S(C)=O + O=[C]c1ccc([N+](=O)[O-])cc1	98.5
C-C	CS(=O)C(O)C=C[C]=O + O=[N+]([O-])c1cc[c]cc1	97.9
C-H	[CH2]S(=O)C(O)C=CC(=O)c1ccc([N+](=O)[O-])cc1 + [H] (hydrogen atom)	102.6
C-H	CS(=O)[C](O)C=CC(=O)c1ccc([N+](=O)[O-])cc1 + [H] (hydrogen atom)	76.0
C-H	CS(=O)C(O)[C]=CC(=O)c1ccc([N+](=O)[O-])cc1 + [H] (hydrogen atom)	110.6
C-H	CS(=O)C(O)C=[C]C(=O)c1ccc([N+](=O)[O-])cc1 + [H] (hydrogen atom)	109.3
C-H	CS(=O)C(O)C=CC(=O)c1[c]cc([N+](=O)[O-])cc1 + [H] (hydrogen atom)	113.5
C-H	CS(=O)C(O)C=CC(=O)c1c[c]c([N+](=O)[O-])cc1 + [H] (hydrogen atom)	115.8